## Acidities (computed, isolated molecules, 298.15 K, machine-learned potential, ±2 kJ/mol)

### O=C(CCO)OC(=O)CCF

ion formed,atom,deprotonation enthalpy (kJ/mol)
O=C([CH-]CF)OC(=O)CCO,C,1421
O=C([CH-]CO)OC(=O)CCF,C,1439
O=C(CC[O-])OC(=O)CCF,O,1494

### CC(C=O)S(C)(=O)=O

ion formed,atom,deprotonation enthalpy (kJ/mol)
C[C-](C=O)S(C)(=O)=O,C,1404
[CH2-]S(=O)(=O)C(C)C=O,C,1495

### O=C(O)C(=O)C(F)(F)F

ion formed,atom,deprotonation enthalpy (kJ/mol)
O=C([O-])C(=O)C(F)(F)F,O,1342

### OB(O)C1CCC2SCCC2N1

ion formed,atom,deprotonation enthalpy (kJ/mol)
[O-]B(O)C1CCC2SCCC2N1,O,1481
OB(O)C1CCC2SCCC2[N-]1,N,1548